Conformers (computed, isolated molecules, atoms numbered as in the SMILES, hydrogens last, from a machine-learned potential, ±0.4 kJ/mol)

**CC(=O)O[C@@H](C=O)CS**

conformer  shape                                                                                      energy above the lowest (kJ/mol)
1          C1-C2-O4-C5 177°; C2-O4-C5-C6 71°; O4-C5-C6-O7 178°; O4-C5-C8-S9 66°; C5-C8-S9-H17 -64°    0.0
2          C1-C2-O4-C5 -175°; C2-O4-C5-C6 70°; O4-C5-C6-O7 10°; O4-C5-C8-S9 67°; C5-C8-S9-H17 -61°    1.1
3          C1-C2-O4-C5 -177°; C2-O4-C5-C6 -55°; O4-C5-C6-O7 162°; O4-C5-C8-S9 63°; C5-C8-S9-H17 -62°  3.3
4          C1-C2-O4-C5 -173°; C2-O4-C5-C6 71°; O4-C5-C6-O7 7°; O4-C5-C8-S9 175°; C5-C8-S9-H17 -68°    4.9
5          C1-C2-O4-C5 -175°; C2-O4-C5-C6 67°; O4-C5-C6-O7 19°; O4-C5-C8-S9 176°; C5-C8-S9-H17 78°    5.8

**CC(=O)C[C@@H]1CCC=C[C@@H]1Cc1ccccc1**

conformer  shape                                                                           energy above the lowest (kJ/mol)
1          C1-C2-C4-C5 -63°; C2-C4-C5-C6 -57°; C9-C10-C11-C12 -180°; C10-C11-C12-C13 122°  0.0
2          C1-C2-C4-C5 -163°; C2-C4-C5-C6 -179°; C9-C10-C11-C12 57°; C10-C11-C12-C13 73°   1.5
3          C1-C2-C4-C5 -162°; C2-C4-C5-C6 -150°; C9-C10-C11-C12 63°; C10-C11-C12-C13 74°   3.0
4          C1-C2-C4-C5 165°; C2-C4-C5-C6 -63°; C9-C10-C11-C12 178°; C10-C11-C12-C13 117°   3.1
5          C1-C2-C4-C5 163°; C2-C4-C5-C6 -63°; C9-C10-C11-C12 67°; C10-C11-C12-C13 73°     3.5

**CC(=O)C[C@@H]1CCC=C[C@H]1Cc1ccccc1**

conformer  shape                                                                            energy above the lowest (kJ/mol)
1          C1-C2-C4-C5 62°; C2-C4-C5-C6 -171°; C9-C10-C11-C12 -168°; C10-C11-C12-C13 -104°  0.0
2          C1-C2-C4-C5 -172°; C2-C4-C5-C6 -164°; C9-C10-C11-C12 -59°; C10-C11-C12-C13 100°  2.0
3          C1-C2-C4-C5 164°; C2-C4-C5-C6 -72°; C9-C10-C11-C12 -67°; C10-C11-C12-C13 104°    3.9
4          C1-C2-C4-C5 165°; C2-C4-C5-C6 -63°; C9-C10-C11-C12 -172°; C10-C11-C12-C13 73°    4.5
5          C1-C2-C4-C5 -54°; C2-C4-C5-C6 -61°; C9-C10-C11-C12 78°; C10-C11-C12-C13 111°     5.0

**COC(=O)c1nccc(CC(=O)O)n1**

conformer  shape                                                                                                                               energy above the lowest (kJ/mol)
1          C1-O2-C3-O4 0°; O2-C3-C5-N6 3°; C8-C9-C10-C11 133°; C9-C10-C11-O12 -141°; C10-C11-O13-H22 -9°; hydrogen bond O13-H···N14 1.84 Å     0.0
2          C1-O2-C3-O4 0°; O2-C3-C5-N6 -172°; C8-C9-C10-C11 135°; C9-C10-C11-O12 -143°; C10-C11-O13-H22 -9°; hydrogen bond O13-H···N14 1.81 Å  0.6
3          C1-O2-C3-O4 1°; O2-C3-C5-N6 27°; C8-C9-C10-C11 -58°; C9-C10-C11-O12 15°; C10-C11-O13-H22 -179°                                      4.8
4          C1-O2-C3-O4 0°; O2-C3-C5-N6 1°; C8-C9-C10-C11 -60°; C9-C10-C11-O12 15°; C10-C11-O13-H22 -179°                                       5.2
5          C1-O2-C3-O4 0°; O2-C3-C5-N6 -179°; C8-C9-C10-C11 63°; C9-C10-C11-O12 -13°; C10-C11-O13-H22 179°                                     6.1

**COC[C@@H]1N[C@@H]1N**

conformer  shape                                                                                                                 energy above the lowest (kJ/mol)
1          C1-O2-C3-C4 -75°; O2-C3-C4-N5 170°; N5-C6-N7-H16 83°                                                                  0.0
2          C1-O2-C3-C4 -179°; O2-C3-C4-N5 28°; N5-C6-N7-H16 81°; hydrogen bond N5-H···O2 2.29 Å; hydrogen bond N7-H···O2 2.11 Å  0.2
3          C1-O2-C3-C4 177°; O2-C3-C4-N5 151°; N5-C6-N7-H16 -130°                                                                0.4
4          C1-O2-C3-C4 180°; O2-C3-C4-N5 -92°; N5-C6-N7-H16 86°                                                                  1.6
5          C1-O2-C3-C4 70°; O2-C3-C4-N5 -94°; N5-C6-N7-H16 85°                                                                   1.7

**COC[C@@H]1N[C@H]1N**

conformer  shape                                                  energy above the lowest (kJ/mol)
1          C1-O2-C3-C4 -179°; O2-C3-C4-N5 38°; N5-C6-N7-H16 -81°  0.0
2          C1-O2-C3-C4 178°; O2-C3-C4-N5 157°; N5-C6-N7-H16 -94°  2.6
3          C1-O2-C3-C4 72°; O2-C3-C4-N5 -91°; N5-C6-N7-H16 147°   5.4
4          C1-O2-C3-C4 -67°; O2-C3-C4-N5 169°; N5-C6-N7-H16 -79°  5.7
5          C1-O2-C3-C4 65°; O2-C3-C4-N5 -89°; N5-C6-N7-H16 39°    6.0